Computed acidities of C=CC(OC(C)=O)S(C)(=O)=O (gas phase, 298.15 K, machine-learned potential, ±0.5 kcal/mol)

ion formed	atom	deprotonation enthalpy (kcal/mol)
C=C[C-](OC(C)=O)S(C)(=O)=O	C	347.8
C=CC(OC([CH2-])=O)S(C)(=O)=O	C	353.1
C=CC(OC(C)=O)S([CH2-])(=O)=O	C	359.9